Conformers, calculated (gas phase, atoms numbered as in the SMILES, hydrogens last, ±0.4 kJ/mol)

C[Si](C)(C)/C(O)=C/C(=O)CCCO:

conformer: shape, ΔE (kJ/mol)
1: C1-Si2-C5-O6 -180°; Si2-C5-O6-H23 -180°; C5-C7-C8-O9 1°; C7-C8-C10-C11 90°; C8-C10-C11-C12 51°; hydrogen bond O6-H···O9 1.67 Å; hydrogen bond O13-H···O9 2.14 Å, 0.0
2: C1-Si2-C5-O6 -58°; Si2-C5-O6-H23 180°; C5-C7-C8-O9 1°; C7-C8-C10-C11 -159°; C8-C10-C11-C12 -76°; hydrogen bond O6-H···O9 1.69 Å; hydrogen bond O13-H···O9 1.85 Å, 3.8
3: C1-Si2-C5-O6 -180°; Si2-C5-O6-H23 -180°; C5-C7-C8-O9 0°; C7-C8-C10-C11 170°; C8-C10-C11-C12 -71°; hydrogen bond O6-H···O9 1.68 Å, 4.6
4: C1-Si2-C5-O6 -179°; Si2-C5-O6-H23 180°; C5-C7-C8-O9 1°; C7-C8-C10-C11 -171°; C8-C10-C11-C12 -176°; hydrogen bond O6-H···O9 1.68 Å, 6.8
5: C1-Si2-C5-O6 179°; Si2-C5-O6-H23 -180°; C5-C7-C8-O9 0°; C7-C8-C10-C11 -170°; C8-C10-C11-C12 74°; hydrogen bond O6-H···O9 1.68 Å, 8.0

C#C[C@@H](O)C(=O)OCF:

1: C2-C3-O4-H12 91°; C2-C3-C5-O6 -106°; C3-C5-O7-C8 -175°; C5-O7-C8-F9 82°; hydrogen bond O4-H···O6 2.18 Å, 0.0
2: C2-C3-O4-H12 91°; C2-C3-C5-O6 -104°; C3-C5-O7-C8 -176°; C5-O7-C8-F9 177°; hydrogen bond O4-H···O6 2.18 Å, 5.8
3: C2-C3-O4-H12 63°; C2-C3-C5-O6 98°; C3-C5-O7-C8 -179°; C5-O7-C8-F9 85°, 6.6
4: C2-C3-O4-H12 61°; C2-C3-C5-O6 95°; C3-C5-O7-C8 179°; C5-O7-C8-F9 176°, 11.9
5: C2-C3-O4-H12 168°; C2-C3-C5-O6 32°; C3-C5-O7-C8 -174°; C5-O7-C8-F9 85°, 14.4

C[C@@]1(S(=O)(=O)c2cccc(C(F)(F)F)c2)CCCC[C@@H]1S(C)(=O)=O:

1: C1-C2-S3-O4 -178°; C2-S3-C6-C7 -89°; C9-C10-C11-F12 -154°; C19-C20-S21-C22 -55°; C1 on C2 equatorial; S3 on C2 axial; S21 on C20 equatorial, 0.0
2: C1-C2-S3-O4 -179°; C2-S3-C6-C7 95°; C9-C10-C11-F12 -21°; C19-C20-S21-C22 -55°; C1 on C2 equatorial; S3 on C2 axial; S21 on C20 equatorial, 1.1
3: C1-C2-S3-O4 61°; C2-S3-C6-C7 81°; C9-C10-C11-F12 -68°; C19-C20-S21-C22 79°; C1 on C2 equatorial; S3 on C2 axial; S21 on C20 equatorial, 5.8
4: C1-C2-S3-O4 163°; C2-S3-C6-C7 88°; C9-C10-C11-F12 -171°; C19-C20-S21-C22 158°; C1 on C2 axial; S3 on C2 equatorial; S21 on C20 axial, 6.0
5: C1-C2-S3-O4 -65°; C2-S3-C6-C7 -96°; C9-C10-C11-F12 58°; C19-C20-S21-C22 158°; C1 on C2 axial; S3 on C2 equatorial; S21 on C20 axial, 6.6

C[C@@]1(S(=O)(=O)c2cccc(C(F)(F)F)c2)CCCC[C@H]1S(C)(=O)=O:

1: C1-C2-S3-O4 -171°; C2-S3-C6-C7 91°; C9-C10-C11-F12 -7°; C19-C20-S21-C22 -41°; C1 on C2 equatorial; S3 on C2 axial; S21 on C20 axial, 0.0
2: C1-C2-S3-O4 170°; C2-S3-C6-C7 89°; C9-C10-C11-F12 112°; C19-C20-S21-C22 -148°; C1 on C2 equatorial; S3 on C2 axial; S21 on C20 axial, 0.1
3: C1-C2-S3-O4 -58°; C2-S3-C6-C7 -93°; C9-C10-C11-F12 -46°; C19-C20-S21-C22 -42°; C1 on C2 equatorial; S3 on C2 axial; S21 on C20 axial, 0.2
4: C1-C2-S3-O4 -59°; C2-S3-C6-C7 89°; C9-C10-C11-F12 -149°; C19-C20-S21-C22 -42°; C1 on C2 equatorial; S3 on C2 axial; S21 on C20 axial, 1.1
5: C1-C2-S3-O4 -175°; C2-S3-C6-C7 91°; C9-C10-C11-F12 91°; C19-C20-S21-C22 -149°; C1 on C2 equatorial; S3 on C2 axial; S21 on C20 axial, 3.8